Calculated isomers (gas phase, 298.15 K, machine-learned potential, ±0.012 eV)

C4H7ClO:

| isomer | relative enthalpy (eV) |
| --- | --- |
| Cl[C@@H]1CCOC1 | 0.000 |
| C=C[C@@H](Cl)CO | 0.268 |
| C=CCOCCl | 0.667 |

C4H5Br:

| isomer | relative enthalpy (eV) |
| --- | --- |
| C=CC(=C)Br | 0.000 |
| BrC1=CCC1 | 0.420 |
| Br[C@@H]1C=CC1 | 0.443 |
| CC#CCBr | 0.554 |
| CC=C=CBr | 0.635 |
| C[C@@H]1C=C1Br | 1.523 |